Heats of reaction, computed (isolated molecules, 298.15 K, ±0.8 kcal/mol)

reaction: type; heat of reaction (kcal/mol); ΔG (kcal/mol)
COCC=Cc1cccc(N(C)C)c1 + O -> COCC(O)Cc1cccc(N(C)C)c1: addition of water to the C=C bond; -10.8; 1.0
COCC=Cc1cccc(N(C)C)c1 + O -> COCCC(O)c1cccc(N(C)C)c1: addition of water to the C=C bond; -10.6; 2.0
COCC=Cc1cccc(N(C)C)c1 + Br -> COCCC(Br)c1cccc(N(C)C)c1: addition of hydrogen bromide to the C=C bond; -16.7; -5.4
COCC=Cc1cccc(N(C)C)c1 + O[N+](=O)[O-] -> COCC=Cc1cccc(N(C)C)c1[N+](=O)[O-] + O: nitration of the aromatic ring with nitric acid; -24.0; -22.2
COCC=Cc1cccc(NC(C)=O)c1 + [H][H] -> COCCCc1cccc(NC(C)=O)c1: hydrogenation of the C=C bond; -28.1; -18.4
COCC=Cc1cccc(NC(C)=O)c1 + C -> C=CCOC + CC(=O)Nc1cccc(C)c1: exchange of groups with methane; 7.4; 4.7
COCC=Cc1cccc(NC(C)=O)c1 + O -> CC(=O)O + COCC=Cc1cccc(N)c1: hydrolysis of the C(=O)-N bond; 1.6; 0.3
COCC=Cc1cccc(NC(C)=O)c1 + ClCl -> CC(=O)Nc1cccc(C=CCOCCl)c1 + Cl: chlorination of a saturated carbon; -32.7; -31.3
COCC=Cc1cccc(O)c1 + C=CC=C -> COCC1CC=CCC1c1cccc(O)c1: Diels-Alder reaction with 1,3-butadiene; -39.2; -23.7
COCC=Cc1cccc(O)c1 + ClCl -> Oc1cccc(C=CCOCCl)c1 + Cl: chlorination of a saturated carbon; -33.0; -31.9
COCC=Cc1cccc(O)c1 + Br -> COCC(Br)Cc1cccc(O)c1: addition of hydrogen bromide to the C=C bond; -16.7; -5.1
COCC=Cc1cccc(O)c1 + Cl -> COCCC(Cl)c1cccc(O)c1: addition of hydrogen chloride to the C=C bond; -14.1; -2.7
COCC=Cc1cccc(S)c1 + Cl -> COCC(Cl)Cc1cccc(S)c1: addition of hydrogen chloride to the C=C bond; -15.1; -3.3
COCC=Cc1cccc(S)c1 + BrBr -> COCC(Br)C(Br)c1cccc(S)c1: addition of bromine to the C=C bond; -26.6; -14.0
COCC=Cc1cccc(S)c1 + O[N+](=O)[O-] -> COCC=Cc1cccc(S)c1[N+](=O)[O-] + O: nitration of the aromatic ring with nitric acid; -25.4; -23.1
COCC=Cc1cccc(S)c1 + C=CC=C -> COCC1CC=CCC1c1cccc(S)c1: Diels-Alder reaction with 1,3-butadiene; -39.5; -23.8
COCC=Cc1cccc(SC)c1 + C=CC=C -> COCC1CC=CCC1c1cccc(SC)c1: Diels-Alder reaction with 1,3-butadiene; -39.5; -23.8
COCC=Cc1cccc(SC)c1 + C -> C=CCOC + CSc1cccc(C)c1: exchange of groups with methane; 7.9; 4.8
COCC=Cc1cccc(SC)c1 + O -> COCCC(O)c1cccc(SC)c1: addition of water to the C=C bond; -10.8; 1.9
COCC=Cc1cccc(SC)c1 + ClCl -> COCC=Cc1cc(Cl)cc(SC)c1 + Cl: chlorination of the aromatic ring; -29.9; -29.4
COc1cccc(C=CCC(C)(C)C)c1 + [H][H] -> COc1cccc(CCCC(C)(C)C)c1: hydrogenation of the C=C bond; -25.3; -16.1
COc1cccc(C=CCC(C)(C)C)c1 + O -> COc1cccc(C(O)CCC(C)(C)C)c1: addition of water to the C=C bond; -7.0; 4.5
COc1cccc(C=CCC(C)(C)C)c1 + C -> CC(C)(C)C + CC=Cc1cccc(OC)c1: exchange of groups with methane; 2.2; 0.9
COc1cccc(C=CCC(C)(C)C)c1 + ClCl -> COc1cc(Cl)cc(C=CCC(C)(C)C)c1 + Cl: chlorination of the aromatic ring; -29.8; -29.2
COc1cccc(C=CCC(C)C)c1 + O -> COc1cccc(CC(O)CC(C)C)c1: addition of water to the C=C bond; -9.1; 2.7
COc1cccc(C=CCC(C)C)c1 + ClCl -> COc1cccc(C=CC(Cl)C(C)C)c1 + Cl: chlorination of a saturated carbon; -30.8; -29.9
COc1cccc(C=CCC(C)C)c1 + ClCl -> COc1cc(C=CCC(C)C)ccc1Cl + Cl: chlorination of the aromatic ring; -27.8; -27.1
COc1cccc(C=CCC(C)C)c1 + Cl -> COc1cccc(CC(Cl)CC(C)C)c1: addition of hydrogen chloride to the C=C bond; -13.7; -2.3
COc1cccc(C=CCC(F)(F)F)c1 + ClCl -> COc1cc(Cl)cc(C=CCC(F)(F)F)c1 + Cl: chlorination of the aromatic ring; -29.2; -28.6
COc1cccc(C=CCC(F)(F)F)c1 + C -> C=Cc1cccc(OC)c1 + CCC(F)(F)F: exchange of groups with methane; 3.8; 1.3
COc1cccc(C=CCC(F)(F)F)c1 + ClCl -> COc1cccc(C=CC(Cl)C(F)(F)F)c1 + Cl: chlorination of a saturated carbon; -24.9; -24.1
COc1cccc(C=CCC(F)(F)F)c1 + C -> C=CCC(F)(F)F + COc1cccc(C)c1: exchange of groups with methane; 7.2; 3.9